Geometry and vibrations (computed, isolated molecules, Å, at the energy minimum)

CC(=O)CSSCc1ccc(F)cc1, C10H11FOS2

25
CC(=O)CSSCc1ccc(F)cc1
C -0.829 -0.372 -3.570
C -0.063 -0.584 -2.293
O 0.137 -1.687 -1.836
C 0.472 0.639 -1.574
S -0.807 1.890 -1.233
S -2.317 0.810 -0.414
C -1.901 0.762 1.368
C -0.534 0.221 1.642
C 0.496 1.081 2.015
C 1.790 0.605 2.209
C 2.027 -0.744 2.024
F 3.273 -1.212 2.204
C 1.028 -1.628 1.655
C -0.254 -1.135 1.464
H -0.915 -1.317 -4.096
H -0.344 0.375 -4.198
H -1.825 0.003 -3.335
H 1.184 1.160 -2.220
H 0.966 0.331 -0.657
H -2.018 1.764 1.774
H -2.681 0.123 1.787
H 0.291 2.135 2.144
H 2.600 1.259 2.496
H 1.263 -2.671 1.505
H -1.038 -1.807 1.141

Harmonic vibrations (cm^-1): 38, 44, 51, 55, 69, 92, 130, 153, 186, 254, 278, 311, 375, 399, 419, 425, 480, 483, 522, 538, 548, 643, 675, 715, 741, 770, 805, 828, 850, 858, 872, 894, 955, 974, 1006, 1025, 1035, 1109, 1149, 1159, 1178, 1228, 1244, 1262, 1266, 1267, 1321, 1339, 1398, 1446, 1448, 1468, 1470, 1483, 1552, 1643, 1658, 1767, 3047, 3050, 3054, 3120, 3121, 3144, 3166, 3185, 3187, 3215, 3221
Zero-point energy: 495.6 kJ/mol
Entropy at 298.15 K (vibrations below 60 cm^-1 counted as 60): 515.1 J/(mol K)
Rotational constants (GHz): 0.804, 0.405, 0.335

CC(=O)CSSCc1ccc(N)cc1, C10H13NOS2

27
CC(=O)CSSCc1ccc(N)cc1
C 0.762 -2.701 -2.662
C 0.091 -2.028 -1.496
O -0.041 -2.577 -0.424
C -0.451 -0.625 -1.694
S 0.713 0.515 -2.501
S 2.416 0.302 -1.417
C 2.200 1.490 -0.038
C 0.942 1.271 0.737
C 0.797 0.165 1.575
C -0.397 -0.083 2.230
C -1.491 0.772 2.059
N -2.677 0.548 2.760
C -1.350 1.882 1.226
C -0.147 2.123 0.574
H 1.773 -2.306 -2.769
H 0.236 -2.493 -3.593
H 0.812 -3.769 -2.477
H -1.296 -0.670 -2.386
H -0.784 -0.230 -0.738
H 3.090 1.322 0.571
H 2.244 2.497 -0.448
H 1.619 -0.528 1.694
H -0.493 -0.952 2.867
H -3.493 0.950 2.330
H -2.832 -0.414 3.010
H -2.185 2.558 1.090
H -0.059 2.981 -0.080

Harmonic vibrations (cm^-1): 35, 44, 52, 60, 74, 117, 129, 152, 189, 250, 275, 289, 304, 371, 399, 401, 416, 477, 483, 523, 537, 543, 627, 649, 676, 718, 746, 780, 807, 828, 843, 856, 865, 890, 950, 968, 1006, 1024, 1034, 1090, 1143, 1154, 1160, 1199, 1231, 1247, 1260, 1267, 1308, 1345, 1358, 1397, 1443, 1464, 1467, 1476, 1483, 1559, 1632, 1657, 1675, 1766, 3039, 3049, 3052, 3118, 3121, 3140, 3162, 3169, 3174, 3186, 3190, 3566, 3669
Zero-point energy: 561.1 kJ/mol
Entropy at 298.15 K (vibrations below 60 cm^-1 counted as 60): 521.3 J/(mol K)
Rotational constants (GHz): 0.793, 0.419, 0.342

CC(=O)NCSSCCF, C5H10FNOS2

20
CC(=O)NCSSCCF
C -1.688 -0.341 -1.936
C -0.255 -0.771 -1.754
O 0.573 -0.673 -2.640
N 0.049 -1.304 -0.532
C 1.395 -1.646 -0.206
S 2.422 -0.292 0.480
S 1.567 -0.025 2.311
C 0.630 1.519 2.120
C -0.442 1.505 1.067
F -1.398 0.533 1.357
H -1.698 0.695 -2.267
H -2.130 -0.944 -2.726
H -2.280 -0.439 -1.029
H -0.609 -1.190 0.221
H 1.409 -2.458 0.515
H 1.913 -1.938 -1.117
H 0.196 1.692 3.106
H 1.325 2.330 1.905
H -0.957 2.465 1.036
H -0.022 1.281 0.088

Harmonic vibrations (cm^-1): 32, 40, 49, 86, 104, 112, 162, 190, 207, 309, 315, 366, 469, 484, 524, 550, 615, 658, 662, 695, 822, 825, 978, 996, 1023, 1029, 1060, 1103, 1139, 1225, 1261, 1270, 1286, 1325, 1332, 1408, 1424, 1446, 1450, 1482, 1496, 1513, 1553, 1754, 3055, 3060, 3066, 3086, 3112, 3125, 3142, 3153, 3155, 3624
Zero-point energy: 409.2 kJ/mol
Entropy at 298.15 K (vibrations below 60 cm^-1 counted as 60): 468.3 J/(mol K)
Rotational constants (GHz): 1.273, 0.768, 0.548

CC(=O)NCSSCc1ccccc1, C10H13NOS2

27
CC(=O)NCSSCc1ccccc1
C -3.689 0.260 2.332
C -3.250 0.092 0.901
O -4.028 0.071 -0.032
N -1.897 -0.039 0.722
C -1.328 0.057 -0.584
S -0.999 1.781 -1.124
S 0.272 2.441 0.316
C 1.926 1.993 -0.330
C 2.076 0.526 -0.567
C 1.972 0.009 -1.857
C 2.014 -1.365 -2.073
C 2.166 -2.235 -1.000
C 2.288 -1.726 0.291
C 2.241 -0.355 0.505
H -4.701 -0.119 2.436
H -3.027 -0.250 3.028
H -3.692 1.323 2.572
H -1.294 0.177 1.498
H -0.403 -0.508 -0.637
H -2.048 -0.320 -1.307
H 2.098 2.564 -1.240
H 2.608 2.351 0.443
H 1.839 0.685 -2.690
H 1.922 -1.754 -3.077
H 2.195 -3.303 -1.166
H 2.417 -2.397 1.128
H 2.320 0.040 1.510

Harmonic vibrations (cm^-1): 22, 31, 44, 52, 63, 73, 94, 129, 185, 200, 296, 322, 340, 370, 411, 465, 485, 517, 525, 569, 595, 628, 656, 679, 683, 710, 782, 822, 828, 858, 888, 931, 987, 988, 1007, 1014, 1018, 1049, 1058, 1095, 1140, 1157, 1175, 1199, 1228, 1249, 1264, 1282, 1323, 1334, 1362, 1403, 1452, 1467, 1477, 1489, 1495, 1532, 1541, 1632, 1652, 1763, 3054, 3055, 3094, 3122, 3129, 3164, 3168, 3170, 3182, 3190, 3199, 3209, 3624
Zero-point energy: 564.9 kJ/mol
Entropy at 298.15 K (vibrations below 60 cm^-1 counted as 60): 524.9 J/(mol K)
Rotational constants (GHz): 0.800, 0.357, 0.308

CC(=O)OCSSCB(O)O, C4H9BO4S2

20
CC(=O)OCSSCB(O)O
C -3.052 -1.449 -0.863
C -2.063 -1.662 0.239
O -1.981 -2.628 0.946
O -1.233 -0.588 0.349
C -0.178 -0.725 1.287
S 1.242 -1.641 0.632
S 1.698 -0.669 -1.094
C 2.659 0.779 -0.562
B 1.780 2.018 -0.121
O 2.423 3.079 0.434
O 0.431 2.072 -0.286
H -3.555 -0.493 -0.734
H -2.522 -1.420 -1.813
H -3.770 -2.260 -0.865
H -0.499 -1.290 2.160
H 0.106 0.286 1.557
H 3.367 0.472 0.206
H 3.254 1.056 -1.437
H 1.820 3.796 0.644
H 0.075 1.268 -0.680

Harmonic vibrations (cm^-1): 19, 40, 48, 61, 80, 99, 120, 161, 204, 245, 330, 356, 380, 421, 470, 476, 527, 593, 600, 657, 695, 711, 713, 806, 830, 834, 971, 1007, 1027, 1046, 1070, 1076, 1118, 1179, 1246, 1290, 1352, 1378, 1402, 1410, 1447, 1469, 1481, 1488, 1820, 3039, 3066, 3086, 3107, 3141, 3170, 3184, 3766, 3853
Zero-point energy: 383.8 kJ/mol
Entropy at 298.15 K (vibrations below 60 cm^-1 counted as 60): 492.8 J/(mol K)
Rotational constants (GHz): 1.335, 0.477, 0.418

CC(=O)OCSSCC(C)(C)C, C8H16O2S2

28
CC(=O)OCSSCC(C)(C)C
C -0.649 3.097 -2.019
C -0.772 3.184 -0.528
O -1.765 3.476 0.082
O 0.403 2.867 0.069
C 0.366 2.836 1.494
S -0.335 1.312 2.152
S 1.218 0.013 1.931
C 1.007 -0.643 0.245
C 0.184 -1.929 0.113
C -1.239 -1.731 0.624
C 0.145 -2.279 -1.374
C 0.856 -3.062 0.883
H -0.595 2.047 -2.305
H 0.265 3.581 -2.353
H -1.518 3.553 -2.479
H 1.397 2.922 1.818
H -0.248 3.650 1.874
H 2.026 -0.825 -0.105
H 0.588 0.161 -0.360
H -1.822 -2.638 0.457
H -1.248 -1.517 1.693
H -1.734 -0.906 0.111
H -0.347 -1.493 -1.949
H -0.407 -3.207 -1.531
H 1.152 -2.414 -1.773
H 0.284 -3.984 0.774
H 1.865 -3.244 0.509
H 0.921 -2.828 1.946

Harmonic vibrations (cm^-1): 25, 29, 47, 67, 76, 83, 114, 163, 214, 223, 236, 279, 288, 319, 331, 346, 374, 388, 401, 463, 471, 527, 602, 658, 715, 729, 775, 829, 856, 933, 953, 956, 962, 965, 1004, 1048, 1048, 1059, 1071, 1158, 1219, 1252, 1289, 1296, 1303, 1316, 1348, 1400, 1403, 1409, 1426, 1450, 1451, 1480, 1484, 1488, 1490, 1493, 1510, 1512, 1524, 1809, 3022, 3025, 3030, 3035, 3062, 3087, 3097, 3100, 3103, 3105, 3107, 3112, 3114, 3139, 3173, 3182
Zero-point energy: 613.8 kJ/mol
Entropy at 298.15 K (vibrations below 60 cm^-1 counted as 60): 527.6 J/(mol K)
Rotational constants (GHz): 1.019, 0.431, 0.357